Electron affinities of radicals (computed, gas phase, 298.15 K, ±3 kJ/mol)

radical	anion	electron affinity (kJ/mol)
[CH2]C(=O)OC(CS(C)(=O)=O)c1ccccc1	[CH2-]C(=O)OC(CS(C)(=O)=O)c1ccccc1	242
CC(=O)OC([CH]S(C)(=O)=O)c1ccccc1	CC(=O)OC([CH-]S(C)(=O)=O)c1ccccc1	251
[CH2]S(=O)(=O)CC(OC(C)=O)c1ccccc1	[CH2-]S(=O)(=O)CC(OC(C)=O)c1ccccc1	234